## Deprotonation enthalpies (calculated, gas phase, 298.15 K, ±0.5 kcal/mol)

### CC(=O)c1nc(C(F)(F)F)c[nH]1

ion formed: atom; deprotonation enthalpy (kcal/mol)
- CC(=O)c1nc(C(F)(F)F)c[n-]1: N; 330.2
- [CH2-]C(=O)c1nc(C(F)(F)F)c[nH]1: C; 349.9

### CCCC(=O)CF

- CC[CH-]C(=O)CF: C; 359.7
- CCCC(=O)[CH-]F: C; 364.3

### CC(C)(C)CCCCC(=O)OO

- CC(C)(C)CCC[CH-]C(=O)OO: C; 357.8
- CC(C)(C)CCCCC(=O)O[O-]: O; 359.2